# Calculated geometry (isolated molecules, Å, at the energy minimum)

33
C13H14N6
N -0.5337 -0.6013 1.0711
H 3.5355 -1.9943 0.1089
C 0.5051 -1.3617 1.5462
C -2.6444 -0.9698 -1.3175
C 2.8471 -2.7394 2.0000
H -2.5379 -1.0610 -2.4041
H -3.2546 1.4523 -2.5335
N -2.4289 0.4060 -0.8779
H 2.9495 3.5429 0.6172
N 0.5993 2.5011 -1.0985
C 1.5424 -1.3078 0.5890
C 2.2714 3.1945 -0.1394
H -1.9297 -1.6337 -0.8415
H -3.3113 2.2931 -0.9682
N 2.6037 3.0572 -1.4391
H 1.6167 -0.1992 -1.3740
H -0.1812 -2.1156 3.4579
C -3.3928 1.3227 -1.4529
H -3.6509 -1.2740 -1.0382
C -0.7040 2.0091 -1.3711
H -4.3906 0.9258 -1.2812
H -1.3184 2.6506 -1.9781
H -1.3829 -0.3793 1.5569
H 3.7559 -3.2881 2.2019
C -1.1045 0.8326 -0.8508
H 1.9296 -3.3435 3.8523
C 0.6195 -2.0889 2.7320
C 1.8029 -2.7726 2.9435
C 2.7283 -2.0178 0.8279
N 1.0156 2.8587 0.1110
N 1.5269 2.6112 -2.0376
C -0.1719 -0.0450 -0.1383
C 1.0881 -0.4647 -0.4737

Structure: CN(C)/C(=C/n1ncnn1)c1cc2ccccc2[nH]1